Distorted molecules: computed positions (Å) and forces (eV/Å, ±0.009); atoms in the order of the SMILES, hydrogens last

O=C(/C=C/C1CC1)Cc1ccco1

Energy above the relaxed shape: 1.213 eV

atom x y z Fx Fy Fz
O1 -0.094 2.074 2.789 -0.043 -0.001 0.096
C2 -0.026 1.621 1.662 0.185 -0.042 -0.113
C3 -1.205 1.008 1.030 -0.013 0.004 -0.010
C4 -1.228 0.511 -0.215 0.033 0.016 -0.003
C5 -2.399 -0.105 -0.841 0.001 0.010 0.002
C6 -2.172 -1.270 -1.779 -0.014 -0.015 0.000
C7 -2.577 0.055 -2.334 0.024 0.018 -0.020
C8 1.301 1.668 0.908 0.865 -1.594 1.017
C9 2.004 0.226 0.929 -7.177 10.729 -10.323
C10 2.503 -0.491 1.743 4.745 -6.739 7.916
C11 2.900 -1.678 1.047 0.432 -1.144 -0.509
C12 2.545 -1.493 -0.245 0.105 -0.260 -0.097
O13 1.953 -0.276 -0.408 0.600 -0.382 1.936
H14 -2.088 0.981 1.656 -0.010 0.002 0.010
H15 -0.330 0.538 -0.824 0.015 -0.006 0.022
H16 -3.298 -0.130 -0.244 -0.018 -0.003 0.009
H17 -2.905 -2.062 -1.762 0.000 -0.005 0.003
H18 -1.151 -1.592 -1.919 0.008 0.006 -0.003
H19 -3.584 0.172 -2.701 -0.010 -0.006 0.003
H20 -1.830 0.635 -2.856 -0.009 -0.005 0.005
H21 1.160 2.064 -0.097 0.223 -0.453 -0.065
H22 1.940 2.349 1.464 -0.043 0.089 0.003
H23 2.617 -0.271 2.789 0.052 -0.122 0.047
H24 3.389 -2.546 1.453 0.001 -0.010 0.009
H25 2.643 -2.089 -1.134 0.049 -0.087 0.062

C=CC[C@@H](Br)NC(C)=O

Energy above the relaxed shape: 1.150 eV

atom x y z Fx Fy Fz
C1 0.419 -0.312 2.747 -0.026 -0.042 -0.024
C2 -0.633 0.226 2.130 0.009 -0.020 0.011
C3 -1.453 -0.495 1.105 -0.025 0.001 -0.020
C4 -1.259 0.046 -0.304 0.304 -0.045 -0.065
Br5 -2.003 1.900 -0.393 -0.075 0.086 -0.001
N6 0.093 0.016 -0.701 0.140 0.070 1.601
C7 0.445 -0.023 -2.031 11.657 2.458 11.680
C8 1.915 0.165 -2.296 0.623 0.138 0.340
O9 -0.278 -0.176 -2.799 -12.569 -2.683 -13.582
H10 0.986 0.245 3.478 0.014 0.015 0.014
H11 0.727 -1.331 2.547 -0.008 0.026 0.003
H12 -0.923 1.246 2.350 0.001 0.014 -0.004
H13 -2.512 -0.431 1.348 -0.011 0.005 0.023
H14 -1.169 -1.550 1.081 0.002 0.007 -0.001
H15 -1.854 -0.479 -1.042 -0.038 -0.002 0.025
H16 0.780 0.302 -0.021 -0.099 -0.012 0.035
H17 2.526 -0.346 -1.554 0.084 0.025 -0.018
H18 2.149 1.229 -2.257 0.027 -0.023 0.001
H19 2.143 -0.209 -3.287 -0.011 -0.019 -0.015

O=C(O)N(S)C1CCC1

Energy above the relaxed shape: 0.176 eV

atom x y z Fx Fy Fz
O1 2.327 0.270 -1.557 -0.022 0.009 0.014
C2 1.936 1.028 -0.700 0.053 0.029 -0.035
O3 2.558 2.187 -0.413 -0.019 -0.018 0.009
N4 0.821 0.815 0.076 -0.012 0.019 0.135
S5 0.368 1.869 1.317 -1.299 1.416 -1.375
C6 0.017 -0.373 -0.187 -0.033 -0.014 -0.017
C7 -0.312 -1.345 0.958 0.010 -0.009 -0.001
C8 -1.673 -1.585 0.262 0.032 0.001 -0.007
C9 -1.490 -0.228 -0.457 0.007 -0.019 -0.011
H10 3.315 2.208 -1.009 0.011 -0.001 -0.006
H11 -0.466 2.800 0.530 1.301 -1.447 1.276
H12 0.508 -0.893 -1.004 0.002 0.003 -0.001
H13 0.359 -2.187 1.110 -0.006 0.005 0.002
H14 -0.449 -0.806 1.894 -0.001 0.008 0.001
H15 -2.544 -1.701 0.899 -0.014 -0.001 0.003
H16 -1.622 -2.418 -0.437 -0.007 0.008 0.008
H17 -1.913 0.579 0.140 -0.001 0.011 0.011
H18 -1.812 -0.132 -1.491 -0.001 0.001 -0.006

CC(=O)CCC(=O)O/N=C/c1ccc(Cl)cc1

Energy above the relaxed shape: 6.672 eV

atom x y z Fx Fy Fz
C1 0.251 -5.308 -0.642 2.297 -6.463 -5.896
C2 0.259 -4.366 0.317 10.268 1.143 -1.814
O3 -0.578 -3.991 0.921 -12.262 3.838 7.205
C4 1.551 -3.673 0.695 5.170 -2.528 -0.423
C5 1.440 -2.360 1.383 5.274 1.994 -5.441
C6 0.868 -1.395 0.283 1.762 -1.844 0.161
O7 0.819 -1.682 -0.924 -0.427 1.832 3.679
O8 0.606 -0.217 0.988 0.684 -2.972 -2.499
N9 0.204 0.678 0.026 -2.165 5.955 4.760
C10 -0.176 1.756 0.869 -1.391 -2.047 -19.358
C11 -0.811 2.925 0.073 2.779 -2.760 1.262
C12 -0.959 3.990 0.874 -2.573 3.304 -5.480
C13 -1.442 5.150 0.186 -0.642 3.619 2.922
C14 -1.495 5.334 -1.144 -0.733 -1.080 -2.439
Cl15 -2.068 6.857 -1.893 0.492 -1.153 0.686
C16 -1.257 4.196 -1.990 0.792 0.252 9.068
C17 -0.898 3.024 -1.358 0.000 0.683 1.576
H18 -0.593 -5.996 -0.766 -0.225 0.858 0.154
H19 0.626 -4.954 -1.638 -0.908 0.308 0.695
H20 1.120 -6.045 -0.531 -0.828 0.847 0.559
H21 2.346 -3.704 -0.129 -1.294 0.577 0.668
H22 2.157 -4.315 1.428 -1.232 0.141 -0.641
H23 2.634 -1.936 1.702 -3.844 -1.183 -0.730
H24 0.792 -2.430 2.108 -2.994 0.062 4.328
H25 -0.114 1.784 1.754 0.990 0.008 12.273
H26 -0.921 4.182 1.838 0.574 -0.428 4.635
H27 -1.804 6.121 0.768 1.065 -2.288 -0.812
H28 -1.352 4.231 -2.914 -0.629 0.473 -8.286
H29 -0.535 2.207 -1.902 -0.002 -1.145 -0.812